Calculated tautomeric equilibria (isolated molecules, 298.15 K, machine-learned potential, ±0.5 kcal/mol)

tautomer A: tautomer B, ΔH (A to B) (kcal/mol), ΔG (A to B) (kcal/mol), B at equilibrium (%)
OC(C=CCS)=Cc1ccccc1: O=C(C=CCS)Cc1ccccc1, -6.1, -6.1, >99
[O-][N+](O)=C=CC=C(O)CBr: O=C(C=CC[N+](=O)[O-])CBr, -44.1, -43.5, >99
O=[N+]([O-])CC=CC(O)=CBr: O=C(C=CC[N+](=O)[O-])CBr, -4.7, -4.8, >99
O=[N+]([O-])C=CCC(O)=CBr: O=C(C=CC[N+](=O)[O-])CBr, -7.8, -8.1, >99
O=C(CBr)CC=C=[N+]([O-])O: O=C(C=CC[N+](=O)[O-])CBr, -39.3, -38.2, >99
O=[N+]([O-])C=CC=C(O)CCO: O=C(C=CC[N+](=O)[O-])CCO, -4.4, -4.8, >99
[O-][N+](O)=C=CC=C(O)CCO: O=C(C=CC[N+](=O)[O-])CCO, -43.7, -43.2, >99
[O-][N+](O)=C=CCC(O)=CCO: O=C(C=CC[N+](=O)[O-])CCO, -48.5, -47.7, >99
O=[N+]([O-])C=CCC(O)=CCO: O=C(C=CC[N+](=O)[O-])CCO, -10.3, -10.3, >99
O=[N+]([O-])C=CCC(O)=CCc1ccccc1: O=C(C=CC[N+](=O)[O-])CCc1ccccc1, -11.6, -11.4, >99
[O-][N+](O)=C=CCC(O)=CCc1ccccc1: O=C(C=CC[N+](=O)[O-])CCc1ccccc1, -47.2, -47.3, >99
O=C(CC=C=[N+]([O-])O)CCc1ccccc1: O=C(C=CC[N+](=O)[O-])CCc1ccccc1, -38.2, -37.5, >99
[O-][N+](O)=CC=CC(O)=CCc1ccccc1: O=C(C=CC[N+](=O)[O-])CCc1ccccc1, -13.6, -13.7, >99
O=[N+]([O-])C=CCC(O)=CF: O=C(C=CC[N+](=O)[O-])CF, -9.4, -9.8, >99
O=[N+]([O-])CC=CC(O)=CF: O=C(C=CC[N+](=O)[O-])CF, -6.1, -6.3, >99
O=C(CF)CC=C[N+](=O)[O-]: O=C(C=CC[N+](=O)[O-])CF, -0.7, -0.3, 63
O=C(C=CC=[N+]([O-])O)CF: O=C(C=CC[N+](=O)[O-])CF, -4.8, -4.6, >99
[O-][N+](O)=C=CC=C(O)CS: O=C(C=CC[N+](=O)[O-])CS, -44.2, -43.7, >99
O=[N+]([O-])C=CCC(O)=CS: O=C(C=CC[N+](=O)[O-])CS, -6.4, -6.7, >99
O=[N+]([O-])C=CC=C(O)CS: O=C(C=CC[N+](=O)[O-])CS, -4.0, -4.5, >99
[O-][N+](O)=CC=CC(O)C=S: O=C(C=CC[N+](=O)[O-])CS, -20.3, -20.6, >99